Molecules heated until they break, 1.5 ps at each temperature, computed

SMILES	first breaks at (K)	bonds broken	pieces
CNC(=O)C(=O)C12CC3(C(=O)C(=O)NC)CC(C(=O)C(=O)NC)(C1)CC(C(=O)C(=O)NC)(C2)C3	2500	2 C–C	C19H24N3O6, C2H4NO and CO (carbon monoxide)
COCC(C)(C)C(=O)B1NB(PCl)N(C#COO[SiH3])B(SC)N1NO	1000	O–O	C9H18B3ClN4O4PS and SiH3O
O=S(=O)(CC12CC3CC(CC(C3)C1)C2)CC12CC3CC(CC(C3)C1)C2	4000	6 C–C, 4 C–H and 2 C–S	C11H16, C5H9, C6H8, SO2 (sulfur dioxide) and H
C1C2CC3(PSC45CC6CC(CC(C6)C4)C5)CC1CC(PSC14CC5CC(CC(C5)C1)C4)(C2)C3	3200	2 C–P	2 C10H16PS and C10H14
C[SiH2]N=NCN=N[SiH2]C	1000	C–N and N–Si	C3H12N2Si2 and N2 (nitrogen)
OC1CC12CC2O	4000	2 C–C and C–O	C5H7O and HO
CC(C)(/N=N/PS)c1ccccc1C(N)=O	1800	C–N and N–P	C10H12NO, PH2S and N2 (nitrogen)
COc1ccc(-c2cc3ccc4c(-c5ccc(OC)cc5)cc(-c5ccc(OC)cc5)c5ccc(c2-c2ccc(OC)cc2)c3c45)cc1	4000	2 C~C, C–H and 2 C–O	C43H33O3, CO and H

SMILES,first breaks at (K),bonds broken,pieces
CC(C)(C)C1COCCOC(C(C)(C)C)CO1,2500,C–C,C10H19O3 and C4H9
CC(C)(/C=C/C#N)PC1CC12CC2C(=O)S,3200,3 C–C,C9H12NP and C3H4OS
FC(F)(F)C(F)(F)OON1BN(OOC(F)(F)C(F)(F)F)BN(OOC(F)(F)C(F)(F)F)B1,2500,"2 B–N, 3 C–C, N–O and 3 O–O","B3H3N2O2, 3 CF3, 3 CF2O and NO"
FC(F)(F)PC(PC(F)(F)F)(PC(F)(F)F)PC(F)(F)F,3200,2 C–P,"C3H3F6P3, CHF3P and CF3"
O=C(NC#CNO)C(F)(F)N1BNBN(C(F)(F)C(=O)NC#CNO)B1,1800,N–O,C8H9B3F4N7O3 and HO
O=COOC12C3(SSc4ccc(NNc5ccccc5)cc4)C4(SSSSC=O)C1(c1ccc([N+](=O)[O-])cc1)C1(Cl)C4(C4CCCCC4)C3(C(=O)NPC(F)(F)F)C12C12CC(SSSSBr)(C1)C2,1000,O–O,C40H35BrClF3N4O5PS10 and CHO2
[N-]=[N+]=NC12CC(C=CC3COCCOC(C45CC6CC(CC(C6)C4)C5)CO3)(C1)C2,3200,2 C–C and N=N,C23H33NO3 and N2
Nc1ccc(C2CC23CC3c2ccccc2)cc1,4000,3 C–C,C9H9N and C8H8

| SMILES | first breaks at (K) | bonds broken | pieces |
| --- | --- | --- | --- |
| CC(C)(c1ccc(C(C)(C)C(F)(F)F)c(C(C)(C)C(F)(F)F)c1)C(F)(F)F | 3200 | C–C | C17H18F9 and CH3 |
| O=C(O)OOCOOC(=O)O | 2500 | C=O, C–H, C–O, O–H and 2 O–O | CH2O2, 2 CO2 (carbon dioxide) and 2 HO |
| O=C(O)C1COC(C(=O)O)COC(C(=O)O)CO1 | 3200 | C–C | C8H11O7 and CHO2 |
| CONC(=O)C1CCCC(C(=O)NOC)C1 | 2500 | C–C, N–H and N–O | C9H14N2O3 and CH4O |